**Electron affinities of radicals, calculated (isolated molecules, 298.15 K, ±1.8 kJ/mol)**

radical: anion, electron affinity (kJ/mol)
- [NH]CCC(Cl)Cl: [NH-]CCC(Cl)Cl, 120.5